Acidities (computed, isolated molecules, 298.15 K, ±0.5 kcal/mol)

**CC#CCC(O)=CC1CC1**

| ion formed | atom | deprotonation enthalpy (kcal/mol) |
| --- | --- | --- |
| CC#CCC([O-])=CC1CC1 | O | 353.0 |

**C=CCCC(N)c1cccs1**

| ion formed | atom | deprotonation enthalpy (kcal/mol) |
| --- | --- | --- |
| C=CCCC([NH-])c1cccs1 | N | 383.4 |

**C=C(C)CC(N)(C#N)c1ccc(C#N)cc1**

| ion formed | atom | deprotonation enthalpy (kcal/mol) |
| --- | --- | --- |
| C=C(C)CC([NH-])(C#N)c1ccc(C#N)cc1 | N | 361.9 |

**CP(C)NC(N)=O**

| ion formed | atom | deprotonation enthalpy (kcal/mol) |
| --- | --- | --- |
| CP(C)[N-]C(N)=O | N | 353.7 |
| CP(C)NC([NH-])=O | N | 356.6 |

**C1=CC(c2ccncc2)C=CN1**

| ion formed | atom | deprotonation enthalpy (kcal/mol) |
| --- | --- | --- |
| C1=CC(c2ccncc2)C=C[N-]1 | N | 354.3 |